Isomers (computed, gas phase, 298.15 K)

C18H22N2 (±0.013 eV):

isomer: enthalpy above the lowest of these (eV)
CC[C@]1(C)C[C@@H]([C@@H](C)c2ccnnc2)c2ccccc21: 0.000
CC[C@]1(C)C[C@H]([C@H](C)c2ccnnc2)c2ccccc21: 0.008
CC[C@]1(C)C[C@@H]([C@H](C)c2ccnnc2)c2ccccc21: 0.026
CC[C@]1(C)C[C@H]([C@@H](C)c2ccnnc2)c2ccccc21: 0.035

C5H10N2O3 (±0.02 eV):

CO/C(CC(=O)O)=N/CN: 0.000
O=[N+]([O-])C1CCN(O)CC1: 3.932

C6H8FNO (±0.018 eV):

NC(=O)[C@H]1C=C(CF)C1: 0.000
CC#CCNC(=O)CF: 0.370
CN(C)c1cocc1F: 0.618
C#CCC(=O)N(C)CF: 0.619
C#CCN(C)C(=O)CF: 0.990

C5H11NO3S (±0.009 eV):

COC/C=N/CS(C)(=O)=O: 0.000
COC/C=N\CS(C)(=O)=O: 0.095

C17H20BNO5 (±0.015 eV):

C=C[C@]1([C@H](O)c2nc3c(B(O)O)cccc3o2)CCC[C@@H]1C(C)=O: 0.000
C=C[C@]1([C@H](O)c2nc3c(B(O)O)cccc3o2)CCC[C@H]1C(C)=O: 0.004
C=C[C@]1([C@@H](O)c2nc3c(B(O)O)cccc3o2)CCC[C@H]1C(C)=O: 0.012
C=C[C@]1([C@@H](O)c2nc3c(B(O)O)cccc3o2)CCC[C@@H]1C(C)=O: 0.033

C11H14O3 (±0.01 eV):

C#CC[C@H](C=C)OC/C=C/C(=O)OC: 0.000
C#CC[C@H](C=C)OC/C=C\C(=O)OC: 0.017